A relaxed molecule, calculated positions (Å). Atoms in the order of the SMILES, hydrogens last

O=C(O)c1cccc(COC(F)(F)F)c1:

22
O=C(O)c1cccc(COC(F)(F)F)c1
O -1.524 -2.087 2.712
C -0.393 -2.264 2.335
O 0.440 -3.137 2.933
C 0.231 -1.561 1.187
C 1.545 -1.807 0.797
C 2.081 -1.118 -0.286
C 1.308 -0.191 -0.972
C -0.009 0.060 -0.583
C -0.827 1.078 -1.311
O -0.403 2.378 -0.846
C -1.013 3.410 -1.439
F -0.793 3.446 -2.762
F -2.342 3.383 -1.280
F -0.553 4.528 -0.913
C -0.541 -0.627 0.499
H -0.062 -3.527 3.659
H 2.137 -2.532 1.335
H 3.099 -1.306 -0.594
H 1.726 0.347 -1.813
H -0.661 1.021 -2.386
H -1.887 0.953 -1.097
H -1.557 -0.451 0.825